**Calculated bond lengths and angles of C=C[C@H](Br)S/C=C/S (isolated molecules, atoms numbered as in the SMILES, hydrogens last)**

| bond | length (Å) |
| --- | --- |
| C1=C2 | 1.332 |
| C2-C3 | 1.485 |
| C3-Br4 | 1.975 |
| C3-S5 | 1.800 |
| S5-C6 | 1.752 |
| C6=C7 | 1.337 |
| C7-S8 | 1.747 |
| C1-H9 | 1.082 |
| C1-H10 | 1.080 |
| C2-H11 | 1.083 |
| C3-H12 | 1.087 |
| C6-H13 | 1.084 |
| C7-H14 | 1.082 |
| S8-H15 | 1.338 |

| angle | value (degrees) |
| --- | --- |
| C1-C2-C3 | 122.5 |
| C2-C3-Br4 | 108.7 |
| C2-C3-S5 | 114.2 |
| Br4-C3-S5 | 111.7 |
| C3-S5-C6 | 100.9 |
| S5-C6-C7 | 120.9 |
| C6-C7-S8 | 126.5 |